Calculated tautomers (isolated molecules, 298.15 K, from a machine-learned potential, ±0.03 eV)

tautomer A                  tautomer B                  ΔH (A to B) (eV)  ΔG (A to B) (eV)
C=CC(CCO)OC=COC(C)=O        C=CC(CCO)OC=COC(=C)O        1.226             1.224
COCNC(C(=O)O)c1ccc(C#N)cc1  COCNC(=C(O)O)c1ccc(C#N)cc1  0.700             0.723
CC(=O)c1cccc(N(C)C)c1CO     C=C(O)c1cccc(N(C)C)c1CO     0.545             0.556
NNC1(NCc2cnc[nH]2)CCCC1CO   NNC1(NCc2c[nH]cn2)CCCC1CO   0.070             0.073